# Bond dissociation enthalpy by substituent (calculated, gas phase, 298.15 K, from a machine-learned potential, ±2 kJ/mol)

substituent	molecule	product	bond dissociation enthalpy (kJ/mol)
formyl	O=CCCCCCO	[CH2]CC=O + [CH2]CCO	373
4-(trifluoromethyl)phenyl	OCCCCCc1ccc(C(F)(F)F)cc1	[CH2]CCO + [CH2]Cc1ccc(C(F)(F)F)cc1	375
cyanomethyl	N#CCCCCCCO	[CH2]CCC#N + [CH2]CCO	377
2-hydroxyethyl	OCCCCCCCO	[CH2]CCO + [CH2]CCCO	379
methoxymethyl	COCCCCCCO	[CH2]CCOC + [CH2]CCO	374
bromo	OCCCCCBr	[CH2]CCO + [CH2]CBr	366
aminomethyl	NCCCCCCO	[CH2]CCN + [CH2]CCO	381
acetoxy	CC(=O)OCCCCCO	[CH2]COC(C)=O + [CH2]CCO	386
carboxymethyl	O=C(O)CCCCCCO	[CH2]CCC(=O)O + [CH2]CCO	373
methylsulfonyl	CS(=O)(=O)CCCCCO	[CH2]CS(C)(=O)=O + [CH2]CCO	373
acetyl	CC(=O)CCCCCO	[CH2]CC(C)=O + [CH2]CCO	379
acetamido	CC(=O)NCCCCCO	[CH2]CNC(C)=O + [CH2]CCO	385
4-pyridyl	OCCCCCc1ccncc1	[CH2]CCO + [CH2]Cc1ccncc1	376
cyano	N#CCCCCCO	[CH2]CC#N + [CH2]CCO	381
H	CCCCCO	[CH2]C + [CH2]CCO	370

substituent	molecule	product	bond dissociation enthalpy (kJ/mol)
methoxy	COCC(N=O)c1ccco1	COC[CH]c1ccco1 + [N]=O	102
mercapto	O=NC(CS)c1ccco1	[N]=O + SC[CH]c1ccco1	95
4-aminophenyl	Nc1ccc(CC(N=O)c2ccco2)cc1	Nc1ccc(C[CH]c2ccco2)cc1 + [N]=O	107
trimethylsilyl	C[Si](C)(C)CC(N=O)c1ccco1	C[Si](C)(C)C[CH]c1ccco1 + [N]=O	97
H	CC(N=O)c1ccco1	C[CH]c1ccco1 + [N]=O	100
chloro	O=NC(CCl)c1ccco1	[N]=O + ClC[CH]c1ccco1	92

substituent	molecule	product	bond dissociation enthalpy (kJ/mol)
bromo	O=CN1CCC(Br)CC1=O	O=CN1CC[C](Br)CC1=O + [H]	409
methoxycarbonyl	COC(=O)C1CCN(C=O)C(=O)C1	COC(=O)[C]1CCN(C=O)C(=O)C1 + [H]	378
phenyl	O=CN1CCC(c2ccccc2)CC1=O	O=CN1CC[C](c2ccccc2)CC1=O + [H]	361
vinyl	C=CC1CCN(C=O)C(=O)C1	C=C[C]1CCN(C=O)C(=O)C1 + [H]	350
nitro	O=CN1CCC([N+](=O)[O-])CC1=O	O=CN1CC[C]([N+](=O)[O-])CC1=O + [H]	393
methyl	CC1CCN(C=O)C(=O)C1	C[C]1CCN(C=O)C(=O)C1 + [H]	405
ethynyl	C#CC1CCN(C=O)C(=O)C1	C#C[C]1CCN(C=O)C(=O)C1 + [H]	366
cyano	N#CC1CCN(C=O)C(=O)C1	N#C[C]1CCN(C=O)C(=O)C1 + [H]	375
benzyl	O=CN1CCC(Cc2ccccc2)CC1=O	O=CN1CC[C](Cc2ccccc2)CC1=O + [H]	405
methylsulfonyl	CS(=O)(=O)C1CCN(C=O)C(=O)C1	CS(=O)(=O)[C]1CCN(C=O)C(=O)C1 + [H]	405
amino	NC1CCN(C=O)C(=O)C1	N[C]1CCN(C=O)C(=O)C1 + [H]	383
formyl	O=CC1CCN(C=O)C(=O)C1	O=C[C]1CCN(C=O)C(=O)C1 + [H]	367
mercapto	O=CN1CCC(S)CC1=O	O=CN1CC[C](S)CC1=O + [H]	389
H	O=CN1CCCCC1=O	O=CN1CC[CH]CC1=O + [H]	410
trifluoromethyl	O=CN1CCC(C(F)(F)F)CC1=O	O=CN1CC[C](C(F)(F)F)CC1=O + [H]	414
hydroxymethyl	O=CN1CCC(CO)CC1=O	O=CN1CC[C](CO)CC1=O + [H]	409
carboxy	O=CN1CCC(C(=O)O)CC1=O	O=CN1CC[C](C(=O)O)CC1=O + [H]	377
ethyl	CCC1CCN(C=O)C(=O)C1	CC[C]1CCN(C=O)C(=O)C1 + [H]	404
carbamoyl	NC(=O)C1CCN(C=O)C(=O)C1	NC(=O)[C]1CCN(C=O)C(=O)C1 + [H]	383
isopropyl	CC(C)C1CCN(C=O)C(=O)C1	CC(C)[C]1CCN(C=O)C(=O)C1 + [H]	403